Effects of one substituent (computed, gas phase, 298.15 K, ±0.5 kcal/mol):

**Deprotonation enthalpy**

substituent,molecule,product,deprotonation enthalpy (kcal/mol)
nitro,O=C(NCCc1ccccc1)NC[N+](=O)[O-],O=C(N[CH-][N+](=O)[O-])NCCc1ccccc1,343.3
acetyl,CC(=O)CNC(=O)NCCc1ccccc1,CC(=O)[CH-]NC(=O)NCCc1ccccc1,347.6
cyano,N#CCNC(=O)NCCc1ccccc1,N#C[CH-]NC(=O)NCCc1ccccc1,352.0
carboxy,O=C(O)CNC(=O)NCCc1ccccc1,O=C(O)[CH-]NC(=O)NCCc1ccccc1,358.2
carbamoyl,NC(=O)CNC(=O)NCCc1ccccc1,NC(=O)[CH-]NC(=O)NCCc1ccccc1,358.9

**Proton affinity**

substituent,molecule,product,proton affinity (kcal/mol)
methylsulfinyl,COC(CC=O)(OC)S(C)=O,COC(CC=O)([OH+]C)S(C)=O,202.0
oxiranyl,COC(CC=O)(OC)C1CO1,COC(CC=O)([OH+]C)C1CO1,205.9
isopropenyl,C=C(C)C(CC=O)(OC)OC,C=C(C)C(CC=O)(OC)[OH+]C,206.8
amino,COC(N)(CC=O)OC,COC(N)(CC=O)[OH+]C,208.9
allyl,C=CCC(CC=O)(OC)OC,C=CCC(CC=O)(OC)[OH+]C,209.2

substituent,molecule,product,proton affinity (kcal/mol)
H,CC(CO)C(C)(C)C,CC(C[OH2+])C(C)(C)C,193.0
isopropyl,CC(C)CC(CO)C(C)(C)C,CC(C)CC(C[OH2+])C(C)(C)C,195.8
4-fluorophenyl,CC(C)(C)C(CO)Cc1ccc(F)cc1,CC(C)(C)C(C[OH2+])Cc1ccc(F)cc1,200.1
chloromethyl,CC(C)(C)C(CO)CCCl,CC(C)(C)C(C[OH2+])CCCl,200.3
hydroxy,CC(C)(C)C(CO)CO,CC(C)(C)C(CO)C[OH2+],208.5